**Acidities (computed, isolated molecules, 298.15 K, from a machine-learned potential, ±0.5 kcal/mol)**

CS(=O)(=O)N(C(=O)O)[N+](=O)[O-]

| ion formed | atom | deprotonation enthalpy (kcal/mol) |
| --- | --- | --- |
| [CH2-]S(=O)(=O)N(C(=O)O)[N+](=O)[O-] | C | 331.1 |

CS(=O)(=O)N(C(=O)O)c1ccc(N)cc1

| ion formed | atom | deprotonation enthalpy (kcal/mol) |
| --- | --- | --- |
| CS(=O)(=O)N(C(=O)[O-])c1ccc(N)cc1 | O | 326.8 |
| [CH2-]S(=O)(=O)N(C(=O)O)c1ccc(N)cc1 | C | 347.0 |
| CS(=O)(=O)N(C(=O)O)c1ccc([NH-])cc1 | N | 349.7 |

CS(=O)(=O)N(CN)C(=O)O

| ion formed | atom | deprotonation enthalpy (kcal/mol) |
| --- | --- | --- |
| CS(=O)(=O)N(CN)C(=O)[O-] | O | 324.6 |
| [CH2-]S(=O)(=O)N(CN)C(=O)O | C | 344.7 |